## Computed acidities (isolated molecules, 298.15 K, from a machine-learned potential, ±2 kJ/mol)

### CC(C)(C)C1CCC(N)C([N+](=O)[O-])C1

| ion formed | atom | deprotonation enthalpy (kJ/mol) |
| --- | --- | --- |
| CC(C)(C)C1CCC(N)[C-]([N+](=O)[O-])C1 | C | 1480 |
| CC(C)(C)C1CCC([NH-])C([N+](=O)[O-])C1 | N | 1595 |

### C=CC=CC(=O)C(=O)O

| ion formed | atom | deprotonation enthalpy (kJ/mol) |
| --- | --- | --- |
| C=CC=CC(=O)C(=O)[O-] | O | 1403 |

### CC(C)(C)c1nc[nH]n1

| ion formed | atom | deprotonation enthalpy (kJ/mol) |
| --- | --- | --- |
| CC(C)(C)c1nc[n-]n1 | N | 1434 |